Bond dissociation enthalpy by substituent, calculated (gas phase, 298.15 K, machine-learned potential, ±2 kJ/mol)

substituent: molecule | product | bond dissociation enthalpy (kJ/mol)
carbamoyl: C#CCS(=O)(=O)NCC(N)=O | C#CC[S](=O)=O + [NH]CC(N)=O | 310.6
cyano: C#CCS(=O)(=O)NCC#N | C#CC[S](=O)=O + N#CC[NH] | 311.5
nitro: C#CCS(=O)(=O)NC[N+](=O)[O-] | C#CC[S](=O)=O + [NH]C[N+](=O)[O-] | 312.7
mercapto: C#CCS(=O)(=O)NCS | C#CC[S](=O)=O + [NH]CS | 314.6
methoxycarbonyl: C#CCS(=O)(=O)NCC(=O)OC | C#CC[S](=O)=O + COC(=O)C[NH] | 315.1
amino: C#CCS(=O)(=O)NCN | C#CC[S](=O)=O + [NH]CN | 315.7
hydroxymethyl: C#CCS(=O)(=O)NCCO | C#CC[S](=O)=O + [NH]CCO | 316.3
trifluoromethyl: C#CCS(=O)(=O)NCC(F)(F)F | C#CC[S](=O)=O + [NH]CC(F)(F)F | 316.9
formyl: C#CCS(=O)(=O)NCC=O | C#CC[S](=O)=O + [NH]CC=O | 317.1
methylthio: C#CCS(=O)(=O)NCSC | C#CC[S](=O)=O + CSC[NH] | 317.7
H: C#CCS(=O)(=O)NC | C#CC[S](=O)=O + C[NH] | 317.8
ethyl: C#CCS(=O)(=O)NCCC | C#CC[S](=O)=O + CCC[NH] | 318.4
chloro: C#CCS(=O)(=O)NCCl | C#CC[S](=O)=O + [NH]CCl | 318.6
ethynyl: C#CCNS(=O)(=O)CC#C | C#CC[NH] + C#CC[S](=O)=O | 319.0
fluoro: C#CCS(=O)(=O)NCF | C#CC[S](=O)=O + [NH]CF | 319.0
bromo: C#CCS(=O)(=O)NCBr | C#CC[S](=O)=O + [NH]CBr | 319.3
vinyl: C#CCS(=O)(=O)NCC=C | C#CC[S](=O)=O + C=CC[NH] | 319.7
phenyl: C#CCS(=O)(=O)NCc1ccccc1 | C#CC[S](=O)=O + [NH]Cc1ccccc1 | 323.3
hydroxy: C#CCS(=O)(=O)NCO | C#CC[S](=O)=O + [NH]CO | 324.6
acetamido: C#CCS(=O)(=O)NCNC(C)=O | C#CC[S](=O)=O + CC(=O)NC[NH] | 330.3